## Conformers (computed, gas phase, atoms numbered as in the SMILES, hydrogens last, from a machine-learned potential, ±0.4 kJ/mol)

### CP(C)[C@@H]1CC[C@H](c2ccc([N+](=O)[O-])cc2)C1

| conformer | shape | relative energy (kJ/mol) |
| --- | --- | --- |
| 1 | C1-P2-C4-C5 -175°; C6-C7-C8-C9 118°; C10-C11-N12-O13 0° | 0.00 |
| 2 | C1-P2-C4-C5 -171°; C6-C7-C8-C9 120°; C10-C11-N12-O13 1° | 0.48 |
| 3 | C1-P2-C4-C5 -173°; C6-C7-C8-C9 -62°; C10-C11-N12-O13 0° | 0.52 |
| 4 | C1-P2-C4-C5 -73°; C6-C7-C8-C9 -54°; C10-C11-N12-O13 1° | 1.64 |
| 5 | C1-P2-C4-C5 -72°; C6-C7-C8-C9 -112°; C10-C11-N12-O13 -1° | 3.02 |

### CCNC(=O)c1ncc(O)[nH]1

| conformer | shape | relative energy (kJ/mol) |
| --- | --- | --- |
| 1 | C1-C2-N3-C4 83°; C2-N3-C4-O5 4°; N3-C4-C6-N7 2°; C8-C9-O10-H19 0° | 0.00 |
| 2 | C1-C2-N3-C4 -150°; C2-N3-C4-O5 2°; N3-C4-C6-N7 1°; C8-C9-O10-H19 0° | 1.92 |
| 3 | C1-C2-N3-C4 84°; C2-N3-C4-O5 -176°; N3-C4-C6-N7 -3°; C8-C9-O10-H19 0° | 18.83 |

### CN(C)c1ccc(Cc2ccccc2)c(S(=O)(=O)CC#N)c1

| conformer | shape | relative energy (kJ/mol) |
| --- | --- | --- |
| 1 | C1-N2-C4-C5 169°; C6-C7-C8-C9 109°; C7-C8-C9-C10 136°; C7-C15-S16-O17 -26°; C15-S16-C19-C20 58° | 0.00 |
| 2 | C1-N2-C4-C5 -16°; C6-C7-C8-C9 -110°; C7-C8-C9-C10 50°; C7-C15-S16-O17 28°; C15-S16-C19-C20 173° | 9.04 |
| 3 | C1-N2-C4-C5 -17°; C6-C7-C8-C9 108°; C7-C8-C9-C10 -50°; C7-C15-S16-O17 -29°; C15-S16-C19-C20 -174° | 9.39 |
| 4 | C1-N2-C4-C5 165°; C6-C7-C8-C9 67°; C7-C8-C9-C10 -108°; C7-C15-S16-O17 174°; C15-S16-C19-C20 -59° | 13.73 |
| 5 | C1-N2-C4-C5 -18°; C6-C7-C8-C9 63°; C7-C8-C9-C10 69°; C7-C15-S16-O17 175°; C15-S16-C19-C20 -59° | 14.75 |

### CSCOC(=O)[C@@H](O)C(C)C

| conformer | shape | relative energy (kJ/mol) |
| --- | --- | --- |
| 1 | C1-S2-C3-O4 69°; S2-C3-O4-C5 -179°; C3-O4-C5-O6 -1°; O4-C5-C7-O8 177°; C5-C7-O8-H18 2°; hydrogen bond O8-H···O6 2.04 Å | 0.00 |
| 2 | C1-S2-C3-O4 -69°; S2-C3-O4-C5 -174°; C3-O4-C5-O6 0°; O4-C5-C7-O8 177°; C5-C7-O8-H18 2°; hydrogen bond O8-H···O6 2.05 Å | 0.49 |
| 3 | C1-S2-C3-O4 -79°; S2-C3-O4-C5 100°; C3-O4-C5-O6 -1°; O4-C5-C7-O8 172°; C5-C7-O8-H18 5°; hydrogen bond O8-H···O6 2.03 Å | 2.92 |
| 4 | C1-S2-C3-O4 -67°; S2-C3-O4-C5 -171°; C3-O4-C5-O6 0°; O4-C5-C7-O8 173°; C5-C7-O8-H18 5°; hydrogen bond O8-H···O6 2.03 Å | 4.15 |
| 5 | C1-S2-C3-O4 69°; S2-C3-O4-C5 169°; C3-O4-C5-O6 -1°; O4-C5-C7-O8 167°; C5-C7-O8-H18 10°; hydrogen bond O8-H···O6 2.05 Å | 4.76 |

### OCCC=C=CF

| conformer | shape | relative energy (kJ/mol) |
| --- | --- | --- |
| 1 | H8-O1-C2-C3 -67°; O1-C2-C3-C4 68°; C2-C3-C4-C5 6° | 0.00 |
| 2 | H8-O1-C2-C3 54°; O1-C2-C3-C4 -66°; C2-C3-C4-C5 100° | 1.30 |
| 3 | H8-O1-C2-C3 175°; O1-C2-C3-C4 -62°; C2-C3-C4-C5 -118° | 3.28 |
| 4 | H8-O1-C2-C3 -58°; O1-C2-C3-C4 -60°; C2-C3-C4-C5 119° | 6.75 |

### O=C(O)[C@@H](CCl)CCO

| conformer | shape | relative energy (kJ/mol) |
| --- | --- | --- |
| 1 | O1-C2-O3-H10 -178°; O1-C2-C4-C5 -3°; C2-C4-C5-Cl6 -172°; C2-C4-C7-C8 103°; C4-C7-C8-O9 -60°; hydrogen bond O3-H···O9 1.77 Å | 0.00 |
| 2 | O1-C2-O3-H10 0°; O1-C2-C4-C5 25°; C2-C4-C5-Cl6 73°; C2-C4-C7-C8 -179°; C4-C7-C8-O9 -54° | 1.32 |
| 3 | O1-C2-O3-H10 1°; O1-C2-C4-C5 -130°; C2-C4-C5-Cl6 65°; C2-C4-C7-C8 172°; C4-C7-C8-O9 68° | 2.42 |
| 4 | O1-C2-O3-H10 1°; O1-C2-C4-C5 -54°; C2-C4-C5-Cl6 -64°; C2-C4-C7-C8 63°; C4-C7-C8-O9 176° | 4.92 |
| 5 | O1-C2-O3-H10 0°; O1-C2-C4-C5 -142°; C2-C4-C5-Cl6 -176°; C2-C4-C7-C8 -66°; C4-C7-C8-O9 -64° | 4.96 |